**Reaction thermochemistry (calculated, isolated molecules, 298.15 K, machine-learned potential, ±0.8 kcal/mol)**

{"reaction": "CC(=O)c1nccc(C(N)=O)n1 + chlorine (ClCl) → CC(=O)c1nc(Cl)cc(C(N)=O)n1 + hydrogen chloride (Cl)", "type": "chlorination of the aromatic ring", "heat_of_reaction_kcal_per_mol": -29.9, "gibbs_energy_of_reaction_kcal_per_mol": -29.4}